Bond lengths and angles, calculated (gas phase, atoms numbered as in the SMILES, hydrogens last)

N#CCc1cccc(C=O)c1

| bond | length (Å) |
| --- | --- |
| N1#C2 | 1.156 |
| C2-C3 | 1.461 |
| C3-C4 | 1.515 |
| C4:C5 | 1.395 |
| C5:C6 | 1.391 |
| C6:C7 | 1.388 |
| C7:C8 | 1.393 |
| C8-C9 | 1.479 |
| C9=O10 | 1.209 |
| C8:C11 | 1.392 |
| C11:C4 | 1.389 |

| angle | value (degrees) |
| --- | --- |
| N1-C2-C3 | 178.8 |
| C2-C3-C4 | 113.6 |
| C3-C4-C5 | 122.4 |
| C3-C4-C11 | 118.3 |
| C5-C4-C11 | 119.3 |
| C4-C5-C6 | 120.5 |
| C5-C6-C7 | 120.0 |
| C6-C7-C8 | 119.7 |
| C7-C8-C9 | 119.6 |
| C7-C8-C11 | 120.3 |
| C9-C8-C11 | 120.1 |
| C8-C9-O10 | 124.2 |
| C8-C11-C4 | 120.2 |

N#CCc1cccc(CO)c1

| bond | length (Å) |
| --- | --- |
| N1#C2 | 1.156 |
| C2-C3 | 1.461 |
| C3-C4 | 1.515 |
| C4:C5 | 1.391 |
| C5:C6 | 1.391 |
| C6:C7 | 1.389 |
| C7:C8 | 1.393 |
| C8-C9 | 1.507 |
| C9-O10 | 1.418 |
| C8:C11 | 1.392 |
| C11:C4 | 1.393 |

| angle | value (degrees) |
| --- | --- |
| N1-C2-C3 | 179.3 |
| C2-C3-C4 | 113.8 |
| C3-C4-C5 | 122.4 |
| C3-C4-C11 | 118.0 |
| C5-C4-C11 | 119.5 |
| C4-C5-C6 | 119.8 |
| C5-C6-C7 | 120.3 |
| C6-C7-C8 | 120.3 |
| C7-C8-C9 | 120.8 |
| C7-C8-C11 | 119.1 |
| C9-C8-C11 | 120.1 |
| C8-C9-O10 | 113.2 |
| C8-C11-C4 | 120.9 |

N#CCc1cccc(S)c1

| bond | length (Å) |
| --- | --- |
| N1#C2 | 1.156 |
| C2-C3 | 1.461 |
| C3-C4 | 1.515 |
| C4:C5 | 1.389 |
| C5:C6 | 1.392 |
| C6:C7 | 1.387 |
| C7:C8 | 1.396 |
| C8-S9 | 1.763 |
| C8:C10 | 1.392 |
| C10:C4 | 1.393 |

| angle | value (degrees) |
| --- | --- |
| N1-C2-C3 | 179.2 |
| C2-C3-C4 | 113.6 |
| C3-C4-C5 | 122.5 |
| C3-C4-C10 | 117.7 |
| C5-C4-C10 | 119.8 |
| C4-C5-C6 | 119.6 |
| C5-C6-C7 | 120.9 |
| C6-C7-C8 | 119.6 |
| C7-C8-S9 | 122.8 |
| C7-C8-C10 | 119.6 |
| S9-C8-C10 | 117.6 |
| C8-C10-C4 | 120.6 |